## Isomers of C12H16N2S (computed, isolated molecules, 298.15 K, machine-learned potential, ±0.2 kcal/mol)

| isomer | relative enthalpy (kcal/mol) |
| --- | --- |
| C(=C/[C@@H]1CC[C@H]2C[C@H]2SC1)/c1cn[nH]c1 | 0.0 |
| C(=C/[C@@H]1CC[C@@H]2C[C@@H]2SC1)/c1cn[nH]c1 | 1.8 |
| C(=C/[C@@H]1CC[C@H]2C[C@@H]2SC1)/c1cn[nH]c1 | 9.1 |
| C(=C/[C@@H]1CC[C@@H]2C[C@H]2SC1)/c1cn[nH]c1 | 11.3 |